Bond dissociation enthalpies, calculated (gas phase, 298.15 K, machine-learned potential, ±0.03 eV)

CC(=O)Oc1cccc(C(=O)CC(N)=O)c1:

{"bond": "C-O", "radicals_formed": "acetyl radical (C[C]=O) + NC(=O)CC(=O)c1cccc([O])c1", "bond_dissociation_enthalpy_ev": 3.374}
{"bond": "C-C", "radicals_formed": "CC(=O)Oc1cccc([C]=O)c1 + [CH2]C(N)=O", "bond_dissociation_enthalpy_ev": 3.550}
{"bond": "C-C", "radicals_formed": "[CH2]C(=O)c1cccc(OC(C)=O)c1 + N[C]=O", "bond_dissociation_enthalpy_ev": 3.566}
{"bond": "C-H", "radicals_formed": "CC(=O)Oc1cccc(C(=O)[CH]C(N)=O)c1 + hydrogen atom ([H])", "bond_dissociation_enthalpy_ev": 3.971}
{"bond": "C-C", "radicals_formed": "methyl radical ([CH3]) + NC(=O)CC(=O)c1cccc(O[C]=O)c1", "bond_dissociation_enthalpy_ev": 4.059}
{"bond": "C-H", "radicals_formed": "[CH2]C(=O)Oc1cccc(C(=O)CC(N)=O)c1 + hydrogen atom ([H])", "bond_dissociation_enthalpy_ev": 4.274}
{"bond": "C-C", "radicals_formed": "CC(=O)Oc1c[c]ccc1 + NC(=O)C[C]=O", "bond_dissociation_enthalpy_ev": 4.312}
{"bond": "C-O", "radicals_formed": "CC([O])=O + NC(=O)CC(=O)c1c[c]ccc1", "bond_dissociation_enthalpy_ev": 4.332}
{"bond": "C-N", "radicals_formed": "CC(=O)Oc1cccc(C(=O)C[C]=O)c1 + amino radical ([NH2])", "bond_dissociation_enthalpy_ev": 4.380}
{"bond": "C-H", "radicals_formed": "CC(=O)Oc1[c]c(C(=O)CC(N)=O)ccc1 + hydrogen atom ([H])", "bond_dissociation_enthalpy_ev": 4.875}
{"bond": "C-H", "radicals_formed": "CC(=O)Oc1cc[c]c(C(=O)CC(N)=O)c1 + hydrogen atom ([H])", "bond_dissociation_enthalpy_ev": 4.887}
{"bond": "C-H", "radicals_formed": "CC(=O)Oc1c[c]cc(C(=O)CC(N)=O)c1 + hydrogen atom ([H])", "bond_dissociation_enthalpy_ev": 4.903}
{"bond": "C-H", "radicals_formed": "CC(=O)Oc1[c]ccc(C(=O)CC(N)=O)c1 + hydrogen atom ([H])", "bond_dissociation_enthalpy_ev": 4.935}
{"bond": "N-H", "radicals_formed": "CC(=O)Oc1cccc(C(=O)CC([NH])=O)c1 + hydrogen atom ([H])", "bond_dissociation_enthalpy_ev": 4.954}

CC(=O)Oc1cccc(C(=O)CC2CC2)c1:

{"bond": "C-O", "radicals_formed": "acetyl radical (C[C]=O) + [O]c1cccc(C(=O)CC2CC2)c1", "bond_dissociation_enthalpy_ev": 3.334}
{"bond": "C-C", "radicals_formed": "CC(=O)Oc1cccc([C]=O)c1 + [CH2]C1CC1", "bond_dissociation_enthalpy_ev": 3.541}
{"bond": "C-H", "radicals_formed": "CC(=O)Oc1cccc(C(=O)[CH]C2CC2)c1 + hydrogen atom ([H])", "bond_dissociation_enthalpy_ev": 3.841}
{"bond": "C-C", "radicals_formed": "[CH2]C(=O)c1cccc(OC(C)=O)c1 + [CH]1CC1", "bond_dissociation_enthalpy_ev": 4.028}
{"bond": "C-C", "radicals_formed": "methyl radical ([CH3]) + O=[C]Oc1cccc(C(=O)CC2CC2)c1", "bond_dissociation_enthalpy_ev": 4.065}
{"bond": "C-C", "radicals_formed": "CC(=O)Oc1c[c]ccc1 + O=[C]CC1CC1", "bond_dissociation_enthalpy_ev": 4.255}
{"bond": "C-H", "radicals_formed": "[CH2]C(=O)Oc1cccc(C(=O)CC2CC2)c1 + hydrogen atom ([H])", "bond_dissociation_enthalpy_ev": 4.276}
{"bond": "C-O", "radicals_formed": "CC([O])=O + O=C(CC1CC1)c1c[c]ccc1", "bond_dissociation_enthalpy_ev": 4.342}
{"bond": "C-H", "radicals_formed": "CC(=O)Oc1cccc(C(=O)C[C]2CC2)c1 + hydrogen atom ([H])", "bond_dissociation_enthalpy_ev": 4.618}
{"bond": "C-H", "radicals_formed": "CC(=O)Oc1cccc(C(=O)CC2[CH]C2)c1 + hydrogen atom ([H])", "bond_dissociation_enthalpy_ev": 4.728}
{"bond": "C-H", "radicals_formed": "CC(=O)Oc1[c]c(C(=O)CC2CC2)ccc1 + hydrogen atom ([H])", "bond_dissociation_enthalpy_ev": 4.863}
{"bond": "C-H", "radicals_formed": "CC(=O)Oc1cc[c]c(C(=O)CC2CC2)c1 + hydrogen atom ([H])", "bond_dissociation_enthalpy_ev": 4.883}
{"bond": "C-H", "radicals_formed": "CC(=O)Oc1c[c]cc(C(=O)CC2CC2)c1 + hydrogen atom ([H])", "bond_dissociation_enthalpy_ev": 4.896}
{"bond": "C-H", "radicals_formed": "CC(=O)Oc1[c]ccc(C(=O)CC2CC2)c1 + hydrogen atom ([H])", "bond_dissociation_enthalpy_ev": 4.979}

CC(=O)Oc1cccc(C(=O)CC=O)c1:

{"bond": "C-C", "radicals_formed": "CC(=O)Oc1cccc([C]=O)c1 + [CH2]C=O", "bond_dissociation_enthalpy_ev": 3.303}
{"bond": "C-C", "radicals_formed": "[CH2]C(=O)c1cccc(OC(C)=O)c1 + formyl radical ([CH]=O)", "bond_dissociation_enthalpy_ev": 3.317}
{"bond": "C-O", "radicals_formed": "acetyl radical (C[C]=O) + [O]c1cccc(C(=O)CC=O)c1", "bond_dissociation_enthalpy_ev": 3.381}
{"bond": "C-H", "radicals_formed": "CC(=O)Oc1cccc(C(=O)C[C]=O)c1 + hydrogen atom ([H])", "bond_dissociation_enthalpy_ev": 3.889}
{"bond": "C-H", "radicals_formed": "CC(=O)Oc1cccc(C(=O)[CH]C=O)c1 + hydrogen atom ([H])", "bond_dissociation_enthalpy_ev": 3.910}
{"bond": "C-C", "radicals_formed": "methyl radical ([CH3]) + O=[C]Oc1cccc(C(=O)CC=O)c1", "bond_dissociation_enthalpy_ev": 4.076}
{"bond": "C-H", "radicals_formed": "[CH2]C(=O)Oc1cccc(C(=O)CC=O)c1 + hydrogen atom ([H])", "bond_dissociation_enthalpy_ev": 4.284}
{"bond": "C-C", "radicals_formed": "CC(=O)Oc1c[c]ccc1 + O=[C]CC=O", "bond_dissociation_enthalpy_ev": 4.297}
{"bond": "C-O", "radicals_formed": "CC([O])=O + O=CCC(=O)c1c[c]ccc1", "bond_dissociation_enthalpy_ev": 4.343}
{"bond": "C-H", "radicals_formed": "CC(=O)Oc1[c]c(C(=O)CC=O)ccc1 + hydrogen atom ([H])", "bond_dissociation_enthalpy_ev": 4.878}
{"bond": "C-H", "radicals_formed": "CC(=O)Oc1c[c]cc(C(=O)CC=O)c1 + hydrogen atom ([H])", "bond_dissociation_enthalpy_ev": 4.905}
{"bond": "C-H", "radicals_formed": "CC(=O)Oc1cc[c]c(C(=O)CC=O)c1 + hydrogen atom ([H])", "bond_dissociation_enthalpy_ev": 4.907}
{"bond": "C-H", "radicals_formed": "CC(=O)Oc1[c]ccc(C(=O)CC=O)c1 + hydrogen atom ([H])", "bond_dissociation_enthalpy_ev": 4.945}

CC(=O)Oc1cccc(C(=O)CCl)c1:

{"bond": "C-Cl", "radicals_formed": "[CH2]C(=O)c1cccc(OC(C)=O)c1 + chlorine atom ([Cl])", "bond_dissociation_enthalpy_ev": 3.276}
{"bond": "C-O", "radicals_formed": "acetyl radical (C[C]=O) + [O]c1cccc(C(=O)CCl)c1", "bond_dissociation_enthalpy_ev": 3.362}
{"bond": "C-C", "radicals_formed": "CC(=O)Oc1cccc([C]=O)c1 + [CH2]Cl", "bond_dissociation_enthalpy_ev": 3.464}
{"bond": "C-H", "radicals_formed": "CC(=O)Oc1cccc(C(=O)[CH]Cl)c1 + hydrogen atom ([H])", "bond_dissociation_enthalpy_ev": 3.904}
{"bond": "C-C", "radicals_formed": "methyl radical ([CH3]) + O=[C]Oc1cccc(C(=O)CCl)c1", "bond_dissociation_enthalpy_ev": 4.078}
{"bond": "C-C", "radicals_formed": "CC(=O)Oc1c[c]ccc1 + O=[C]CCl", "bond_dissociation_enthalpy_ev": 4.237}
{"bond": "C-H", "radicals_formed": "[CH2]C(=O)Oc1cccc(C(=O)CCl)c1 + hydrogen atom ([H])", "bond_dissociation_enthalpy_ev": 4.271}
{"bond": "C-O", "radicals_formed": "CC([O])=O + O=C(CCl)c1c[c]ccc1", "bond_dissociation_enthalpy_ev": 4.346}
{"bond": "C-H", "radicals_formed": "CC(=O)Oc1[c]c(C(=O)CCl)ccc1 + hydrogen atom ([H])", "bond_dissociation_enthalpy_ev": 4.867}
{"bond": "C-H", "radicals_formed": "CC(=O)Oc1cc[c]c(C(=O)CCl)c1 + hydrogen atom ([H])", "bond_dissociation_enthalpy_ev": 4.902}
{"bond": "C-H", "radicals_formed": "CC(=O)Oc1c[c]cc(C(=O)CCl)c1 + hydrogen atom ([H])", "bond_dissociation_enthalpy_ev": 4.907}
{"bond": "C-H", "radicals_formed": "CC(=O)Oc1[c]ccc(C(=O)CCl)c1 + hydrogen atom ([H])", "bond_dissociation_enthalpy_ev": 4.946}

CC(=O)Oc1cccc(C(=O)CF)c1:

{"bond": "C-O", "radicals_formed": "acetyl radical (C[C]=O) + [O]c1cccc(C(=O)CF)c1", "bond_dissociation_enthalpy_ev": 3.359}
{"bond": "C-C", "radicals_formed": "CC(=O)Oc1cccc([C]=O)c1 + [CH2]F", "bond_dissociation_enthalpy_ev": 3.558}
{"bond": "C-H", "radicals_formed": "CC(=O)Oc1cccc(C(=O)[CH]F)c1 + hydrogen atom ([H])", "bond_dissociation_enthalpy_ev": 3.946}
{"bond": "C-C", "radicals_formed": "methyl radical ([CH3]) + O=[C]Oc1cccc(C(=O)CF)c1", "bond_dissociation_enthalpy_ev": 4.069}
{"bond": "C-C", "radicals_formed": "CC(=O)Oc1c[c]ccc1 + O=[C]CF", "bond_dissociation_enthalpy_ev": 4.241}
{"bond": "C-H", "radicals_formed": "[CH2]C(=O)Oc1cccc(C(=O)CF)c1 + hydrogen atom ([H])", "bond_dissociation_enthalpy_ev": 4.273}
{"bond": "C-O", "radicals_formed": "CC([O])=O + O=C(CF)c1c[c]ccc1", "bond_dissociation_enthalpy_ev": 4.340}
{"bond": "C-F", "radicals_formed": "[CH2]C(=O)c1cccc(OC(C)=O)c1 + fluorine atom ([F])", "bond_dissociation_enthalpy_ev": 4.446}
{"bond": "C-H", "radicals_formed": "CC(=O)Oc1[c]c(C(=O)CF)ccc1 + hydrogen atom ([H])", "bond_dissociation_enthalpy_ev": 4.847}
{"bond": "C-H", "radicals_formed": "CC(=O)Oc1cc[c]c(C(=O)CF)c1 + hydrogen atom ([H])", "bond_dissociation_enthalpy_ev": 4.880}
{"bond": "C-H", "radicals_formed": "CC(=O)Oc1c[c]cc(C(=O)CF)c1 + hydrogen atom ([H])", "bond_dissociation_enthalpy_ev": 4.907}
{"bond": "C-H", "radicals_formed": "CC(=O)Oc1[c]ccc(C(=O)CF)c1 + hydrogen atom ([H])", "bond_dissociation_enthalpy_ev": 4.941}

CC(=O)Oc1cccc(C(=O)CN)c1:

{"bond": "C-H", "radicals_formed": "CC(=O)Oc1cccc(C(=O)[CH]N)c1 + hydrogen atom ([H])", "bond_dissociation_enthalpy_ev": 3.264}
{"bond": "C-O", "radicals_formed": "acetyl radical (C[C]=O) + NCC(=O)c1cccc([O])c1", "bond_dissociation_enthalpy_ev": 3.336}
{"bond": "C-C", "radicals_formed": "CC(=O)Oc1cccc([C]=O)c1 + [CH2]N", "bond_dissociation_enthalpy_ev": 3.374}
{"bond": "C-N", "radicals_formed": "[CH2]C(=O)c1cccc(OC(C)=O)c1 + amino radical ([NH2])", "bond_dissociation_enthalpy_ev": 3.494}
{"bond": "C-C", "radicals_formed": "methyl radical ([CH3]) + NCC(=O)c1cccc(O[C]=O)c1", "bond_dissociation_enthalpy_ev": 4.060}
{"bond": "C-C", "radicals_formed": "CC(=O)Oc1c[c]ccc1 + NC[C]=O", "bond_dissociation_enthalpy_ev": 4.234}
{"bond": "C-H", "radicals_formed": "[CH2]C(=O)Oc1cccc(C(=O)CN)c1 + hydrogen atom ([H])", "bond_dissociation_enthalpy_ev": 4.270}
{"bond": "C-O", "radicals_formed": "CC([O])=O + NCC(=O)c1c[c]ccc1", "bond_dissociation_enthalpy_ev": 4.331}
{"bond": "N-H", "radicals_formed": "CC(=O)Oc1cccc(C(=O)C[NH])c1 + hydrogen atom ([H])", "bond_dissociation_enthalpy_ev": 4.348}
{"bond": "C-H", "radicals_formed": "CC(=O)Oc1[c]c(C(=O)CN)ccc1 + hydrogen atom ([H])", "bond_dissociation_enthalpy_ev": 4.861}
{"bond": "C-H", "radicals_formed": "CC(=O)Oc1cc[c]c(C(=O)CN)c1 + hydrogen atom ([H])", "bond_dissociation_enthalpy_ev": 4.871}
{"bond": "C-H", "radicals_formed": "CC(=O)Oc1c[c]cc(C(=O)CN)c1 + hydrogen atom ([H])", "bond_dissociation_enthalpy_ev": 4.899}
{"bond": "C-H", "radicals_formed": "CC(=O)Oc1[c]ccc(C(=O)CN)c1 + hydrogen atom ([H])", "bond_dissociation_enthalpy_ev": 4.935}

CC(=O)Oc1cccc(C(=O)C[N+](=O)[O-])c1:

{"bond": "C-N", "radicals_formed": "[CH2]C(=O)c1cccc(OC(C)=O)c1 + O=[N+][O-]", "bond_dissociation_enthalpy_ev": 2.211}
{"bond": "C-O", "radicals_formed": "acetyl radical (C[C]=O) + [O]c1cccc(C(=O)C[N+](=O)[O-])c1", "bond_dissociation_enthalpy_ev": 3.379}
{"bond": "C-C", "radicals_formed": "CC(=O)Oc1cccc([C]=O)c1 + [CH2][N+](=O)[O-]", "bond_dissociation_enthalpy_ev": 3.481}
{"bond": "C-C", "radicals_formed": "methyl radical ([CH3]) + O=[C]Oc1cccc(C(=O)C[N+](=O)[O-])c1", "bond_dissociation_enthalpy_ev": 4.095}
{"bond": "C-H", "radicals_formed": "CC(=O)Oc1cccc(C(=O)[CH][N+](=O)[O-])c1 + hydrogen atom ([H])", "bond_dissociation_enthalpy_ev": 4.236}
{"bond": "C-H", "radicals_formed": "[CH2]C(=O)Oc1cccc(C(=O)C[N+](=O)[O-])c1 + hydrogen atom ([H])", "bond_dissociation_enthalpy_ev": 4.271}
{"bond": "C-C", "radicals_formed": "CC(=O)Oc1c[c]ccc1 + O=[C]C[N+](=O)[O-]", "bond_dissociation_enthalpy_ev": 4.316}
{"bond": "C-O", "radicals_formed": "CC([O])=O + O=C(C[N+](=O)[O-])c1c[c]ccc1", "bond_dissociation_enthalpy_ev": 4.353}
{"bond": "C-H", "radicals_formed": "CC(=O)Oc1[c]c(C(=O)C[N+](=O)[O-])ccc1 + hydrogen atom ([H])", "bond_dissociation_enthalpy_ev": 4.833}
{"bond": "C-H", "radicals_formed": "CC(=O)Oc1cc[c]c(C(=O)C[N+](=O)[O-])c1 + hydrogen atom ([H])", "bond_dissociation_enthalpy_ev": 4.885}
{"bond": "C-H", "radicals_formed": "CC(=O)Oc1c[c]cc(C(=O)C[N+](=O)[O-])c1 + hydrogen atom ([H])", "bond_dissociation_enthalpy_ev": 4.917}
{"bond": "C-H", "radicals_formed": "CC(=O)Oc1[c]ccc(C(=O)C[N+](=O)[O-])c1 + hydrogen atom ([H])", "bond_dissociation_enthalpy_ev": 4.989}

CC(=O)c1cccc(C(=O)CC#N)c1:

{"bond": "C-C", "radicals_formed": "CC(=O)c1cccc([C]=O)c1 + [CH2]C#N", "bond_dissociation_enthalpy_ev": 3.237}
{"bond": "C-C", "radicals_formed": "methyl radical ([CH3]) + N#CCC(=O)c1cccc([C]=O)c1", "bond_dissociation_enthalpy_ev": 3.736}
{"bond": "C-H", "radicals_formed": "CC(=O)c1cccc(C(=O)[CH]C#N)c1 + hydrogen atom ([H])", "bond_dissociation_enthalpy_ev": 3.906}
{"bond": "C-H", "radicals_formed": "[CH2]C(=O)c1cccc(C(=O)CC#N)c1 + hydrogen atom ([H])", "bond_dissociation_enthalpy_ev": 4.179}
{"bond": "C-C", "radicals_formed": "acetyl radical (C[C]=O) + N#CCC(=O)c1c[c]ccc1", "bond_dissociation_enthalpy_ev": 4.246}
{"bond": "C-C", "radicals_formed": "CC(=O)c1c[c]ccc1 + N#CC[C]=O", "bond_dissociation_enthalpy_ev": 4.326}
{"bond": "C-H", "radicals_formed": "CC(=O)c1[c]c(C(=O)CC#N)ccc1 + hydrogen atom ([H])", "bond_dissociation_enthalpy_ev": 4.792}
{"bond": "C-C", "radicals_formed": "[CH2]C(=O)c1cccc(C(C)=O)c1 + [C]#N", "bond_dissociation_enthalpy_ev": 4.850}
{"bond": "C-H", "radicals_formed": "CC(=O)c1cc[c]c(C(=O)CC#N)c1 + hydrogen atom ([H])", "bond_dissociation_enthalpy_ev": 4.871}
{"bond": "C-H", "radicals_formed": "CC(=O)c1[c]ccc(C(=O)CC#N)c1 + hydrogen atom ([H])", "bond_dissociation_enthalpy_ev": 4.879}
{"bond": "C-H", "radicals_formed": "CC(=O)c1c[c]cc(C(=O)CC#N)c1 + hydrogen atom ([H])", "bond_dissociation_enthalpy_ev": 4.906}